# Isomers of C9H9ClFN, computed (gas phase, 298.15 K, machine-learned potential, ±0.01 eV)

{"isomer": "C/N=C(\\Cl)Cc1ccc(F)cc1", "relative_enthalpy_ev": 0.000}
{"isomer": "C/N=C(/Cl)Cc1ccc(F)cc1", "relative_enthalpy_ev": 0.247}